Reaction energies (calculated, isolated molecules, 298.15 K, ±2 to 5 kJ/mol)

{"reaction": "CC(=O)OC(C)NC(=O)c1ccccc1 + ClCl (chlorine) → CC(=O)OC(CCl)NC(=O)c1ccccc1 + Cl (hydrogen chloride)", "type": "chlorination of a saturated carbon", "heat_of_reaction_kj_per_mol": -112.3, "gibbs_energy_of_reaction_kj_per_mol": -110.8}
{"reaction": "CC(=O)OC(C)NC(=O)c1ccccc1 + ClCl (chlorine) → CC(=O)OC(C)(Cl)NC(=O)c1ccccc1 + Cl (hydrogen chloride)", "type": "chlorination of a saturated carbon", "heat_of_reaction_kj_per_mol": -110.3, "gibbs_energy_of_reaction_kj_per_mol": -106.0}
{"reaction": "CC(=O)OC(C)NC(=O)c1ccccc1 + ClCl (chlorine) → CC(=O)OC(C)NC(=O)c1ccc(Cl)cc1 + Cl (hydrogen chloride)", "type": "chlorination of the aromatic ring", "heat_of_reaction_kj_per_mol": -122.4, "gibbs_energy_of_reaction_kj_per_mol": -119.8}
{"reaction": "CC(=O)OC(C)NC(=O)c1ccccc1 + O[N+](=O)[O-] (nitric acid) → CC(=O)OC(C)NC(=O)c1ccc([N+](=O)[O-])cc1 + O (water)", "type": "nitration of the aromatic ring with nitric acid", "heat_of_reaction_kj_per_mol": -123.4, "gibbs_energy_of_reaction_kj_per_mol": -116.9}
{"reaction": "CC(=O)OC(C)NC(=O)c1ccccc1 + C (methane) → CC (ethane) + CC(=O)OCNC(=O)c1ccccc1", "type": "exchange of groups with methane", "heat_of_reaction_kj_per_mol": 23.5, "gibbs_energy_of_reaction_kj_per_mol": 18.7}
{"reaction": "CC(=O)OC(C)NC(=O)c1ccccc1 + O (water) → CC(=O)O (acetic acid) + CC(O)NC(=O)c1ccccc1", "type": "hydrolysis of the C(=O)-O bond", "heat_of_reaction_kj_per_mol": 0.3, "gibbs_energy_of_reaction_kj_per_mol": -6.8}
{"reaction": "CC(=O)OC(C)NC(=O)c1ccccc1 + ClCl (chlorine) → CC(=O)OC(C)NC(=O)c1ccccc1Cl + Cl (hydrogen chloride)", "type": "chlorination of the aromatic ring", "heat_of_reaction_kj_per_mol": -109.2, "gibbs_energy_of_reaction_kj_per_mol": -106.2}
{"reaction": "CC(=O)OC(C)NC(=O)c1ccccc1 + C (methane) → CC(=O)OC(C)NC=O + Cc1ccccc1 (toluene)", "type": "exchange of groups with methane", "heat_of_reaction_kj_per_mol": 40.7, "gibbs_energy_of_reaction_kj_per_mol": 26.4}
{"reaction": "CN(C)C(Oc1nn[nH]c1[N+](=O)[O-])n1nnc(CO)n1 + ClCl (chlorine) → CN(C)C(Cl)(Oc1nn[nH]c1[N+](=O)[O-])n1nnc(CO)n1 + Cl (hydrogen chloride)", "type": "chlorination of a saturated carbon", "heat_of_reaction_kj_per_mol": -97.0, "gibbs_energy_of_reaction_kj_per_mol": -92.8}
{"reaction": "CN(C)C(Oc1nn[nH]c1[N+](=O)[O-])n1nnc(CO)n1 + 3 [H][H] (hydrogen) → CN(C)C(Oc1nn[nH]c1N)n1nnc(CO)n1 + 2 O (water)", "type": "reduction of the nitro group with hydrogen", "heat_of_reaction_kj_per_mol": -490.5, "gibbs_energy_of_reaction_kj_per_mol": -478.8}
{"reaction": "CN(C)C(Oc1nn[nH]c1[N+](=O)[O-])n1nnc(CO)n1 + ClCl (chlorine) → CN(CCl)C(Oc1nn[nH]c1[N+](=O)[O-])n1nnc(CO)n1 + Cl (hydrogen chloride)", "type": "chlorination of a saturated carbon", "heat_of_reaction_kj_per_mol": -122.9, "gibbs_energy_of_reaction_kj_per_mol": -119.6}
{"reaction": "CN(C)C(Oc1nn[nH]c1[N+](=O)[O-])n1nnc(CO)n1 + C (methane) → CO (methanol) + Cc1nnn(C(Oc2nn[nH]c2[N+](=O)[O-])N(C)C)n1", "type": "exchange of groups with methane", "heat_of_reaction_kj_per_mol": 11.6, "gibbs_energy_of_reaction_kj_per_mol": 0.4}
{"reaction": "CN(C)C(Oc1nn[nH]c1[N+](=O)[O-])n1nnc(CO)n1 → CN(C)C(Oc1nn[nH]c1[N+](=O)[O-])n1nnc(C=O)n1 + [H][H] (hydrogen)", "type": "loss of hydrogen from the alcohol", "heat_of_reaction_kj_per_mol": 85.2, "gibbs_energy_of_reaction_kj_per_mol": 49.4}
{"reaction": "C=C(C)C1OC1C + O (water) → C=C(C)C(O)C(C)O", "type": "opening of the epoxide with water", "heat_of_reaction_kj_per_mol": -88.6, "gibbs_energy_of_reaction_kj_per_mol": -42.6}
{"reaction": "C=C(C)C1OC1C + C=CC=C (1,3-butadiene) → CC1OC1C1(C)CC=CCC1", "type": "Diels-Alder reaction with 1,3-butadiene", "heat_of_reaction_kj_per_mol": -163.6, "gibbs_energy_of_reaction_kj_per_mol": -98.6}
{"reaction": "C=C(C)C1OC1C + Br (hydrogen bromide) → CC1OC1C(C)(C)Br", "type": "addition of hydrogen bromide to the C=C bond", "heat_of_reaction_kj_per_mol": -78.9, "gibbs_energy_of_reaction_kj_per_mol": -32.1}
{"reaction": "C=C(C)C1OC1C + O (water) → CC1OC1C(C)(C)O", "type": "addition of water to the C=C bond", "heat_of_reaction_kj_per_mol": -62.1, "gibbs_energy_of_reaction_kj_per_mol": -12.4}
{"reaction": "C=C(C)C1OC1C + ClCl (chlorine) → C=C(C)C1(Cl)OC1C + Cl (hydrogen chloride)", "type": "chlorination of a saturated carbon", "heat_of_reaction_kj_per_mol": -131.1, "gibbs_energy_of_reaction_kj_per_mol": -128.0}
{"reaction": "C=C(C)C1OC1C + [H][H] (hydrogen) → CC(C)C1OC1C", "type": "hydrogenation of the C=C bond", "heat_of_reaction_kj_per_mol": -120.6, "gibbs_energy_of_reaction_kj_per_mol": -84.0}
{"reaction": "C=C(C)C1OC1C + O (water) → CC(CO)C1OC1C", "type": "addition of water to the C=C bond", "heat_of_reaction_kj_per_mol": -33.1, "gibbs_energy_of_reaction_kj_per_mol": 16.0}
{"reaction": "C=C(C)C1OC1C + Cl (hydrogen chloride) → CC(CCl)C1OC1C", "type": "addition of hydrogen chloride to the C=C bond", "heat_of_reaction_kj_per_mol": -55.0, "gibbs_energy_of_reaction_kj_per_mol": -10.7}
{"reaction": "c1ccc(CC2CCCCC2)cc1 (benzylcyclohexane) + ClCl (chlorine) → Clc1cccc(CC2CCCCC2)c1 + Cl (hydrogen chloride)", "type": "chlorination of the aromatic ring", "heat_of_reaction_kj_per_mol": -124.9, "gibbs_energy_of_reaction_kj_per_mol": -121.9}
{"reaction": "c1ccc(CC2CCCCC2)cc1 (benzylcyclohexane) + ClCl (chlorine) → Clc1ccccc1CC1CCCCC1 + Cl (hydrogen chloride)", "type": "chlorination of the aromatic ring", "heat_of_reaction_kj_per_mol": -126.4, "gibbs_energy_of_reaction_kj_per_mol": -122.8}
{"reaction": "c1ccc(CC2CCCCC2)cc1 (benzylcyclohexane) + ClCl (chlorine) → ClC(c1ccccc1)C1CCCCC1 + Cl (hydrogen chloride)", "type": "chlorination of a saturated carbon", "heat_of_reaction_kj_per_mol": -125.4, "gibbs_energy_of_reaction_kj_per_mol": -122.3}
{"reaction": "c1ccc(CC2CCCCC2)cc1 (benzylcyclohexane) + O[N+](=O)[O-] (nitric acid) → O=[N+]([O-])c1ccccc1CC1CCCCC1 + O (water)", "type": "nitration of the aromatic ring with nitric acid", "heat_of_reaction_kj_per_mol": -114.7, "gibbs_energy_of_reaction_kj_per_mol": -105.8}
{"reaction": "c1ccc(CC2CCCCC2)cc1 (benzylcyclohexane) + O[N+](=O)[O-] (nitric acid) → O=[N+]([O-])c1cccc(CC2CCCCC2)c1 + O (water)", "type": "nitration of the aromatic ring with nitric acid", "heat_of_reaction_kj_per_mol": -130.4, "gibbs_energy_of_reaction_kj_per_mol": -123.2}
{"reaction": "c1ccc(CC2CCCCC2)cc1 (benzylcyclohexane) + ClCl (chlorine) → ClC1CCCCC1Cc1ccccc1 + Cl (hydrogen chloride)", "type": "chlorination of a saturated carbon", "heat_of_reaction_kj_per_mol": -137.4, "gibbs_energy_of_reaction_kj_per_mol": -132.9}
{"reaction": "c1ccc(CC2CCCCC2)cc1 (benzylcyclohexane) + C (methane) → CC1CCCCC1 (methylcyclohexane) + Cc1ccccc1 (toluene)", "type": "exchange of groups with methane", "heat_of_reaction_kj_per_mol": 13.5, "gibbs_energy_of_reaction_kj_per_mol": 1.4}
{"reaction": "c1cc2c(cn1)CCCC2 + ClCl (chlorine) → ClC1CCc2ccncc2C1 + Cl (hydrogen chloride)", "type": "chlorination of a saturated carbon", "heat_of_reaction_kj_per_mol": -131.4, "gibbs_energy_of_reaction_kj_per_mol": -129.2}
{"reaction": "c1cc2c(cn1)CCCC2 + ClCl (chlorine) → ClC1CCCc2cnccc21 + Cl (hydrogen chloride)", "type": "chlorination of a saturated carbon", "heat_of_reaction_kj_per_mol": -125.5, "gibbs_energy_of_reaction_kj_per_mol": -122.9}
{"reaction": "c1cc2c(cn1)CCCC2 + ClCl (chlorine) → Clc1cc2c(cn1)CCCC2 + Cl (hydrogen chloride)", "type": "chlorination of the aromatic ring", "heat_of_reaction_kj_per_mol": -130.1, "gibbs_energy_of_reaction_kj_per_mol": -128.2}
{"reaction": "c1cc2c(cn1)CCCC2 + O[N+](=O)[O-] (nitric acid) → O=[N+]([O-])c1cncc2c1CCCC2 + O (water)", "type": "nitration of the aromatic ring with nitric acid", "heat_of_reaction_kj_per_mol": -114.1, "gibbs_energy_of_reaction_kj_per_mol": -108.0}
{"reaction": "c1cc2c(cn1)CCCC2 + O[N+](=O)[O-] (nitric acid) → O=[N+]([O-])c1nccc2c1CCCC2 + O (water)", "type": "nitration of the aromatic ring with nitric acid", "heat_of_reaction_kj_per_mol": -119.3, "gibbs_energy_of_reaction_kj_per_mol": -114.0}
{"reaction": "c1cc2c(cn1)CCCC2 + ClCl (chlorine) → Clc1cncc2c1CCCC2 + Cl (hydrogen chloride)", "type": "chlorination of the aromatic ring", "heat_of_reaction_kj_per_mol": -123.9, "gibbs_energy_of_reaction_kj_per_mol": -121.6}